**Electron affinities of radicals (computed, gas phase, 298.15 K, ±0.02 eV)**

radical: anion | electron affinity (eV)
C=C(C)[C]1NC(=O)NC1=O: C=C(C)[c-]1[nH]c(=O)[nH]c1=O | 1.955
C=C(C)C1[N]C(=O)NC1=O: C=C(C)C1[N-]C(=O)NC1=O | 3.332
C=C(C)C1NC(=O)[N]C1=O: C=C(C)C1NC(=O)[N-]C1=O | 4.067
C=C[C]1NC(=O)NC1=O: C=C[c-]1[nH]c(=O)[nH]c1=O | 1.939
C=CC1[N]C(=O)NC1=O: C=CC1[N-]C(=O)NC1=O | 3.349
C=CC1NC(=O)[N]C1=O: C=CC1NC(=O)[N-]C1=O | 4.080
CC#C[C]1NC(=O)NC1=O: CC#C[c-]1[nH]c(=O)[nH]c1=O | 1.888
CC#CC1[N]C(=O)NC1=O: CC#CC1[N-]C(=O)NC1=O | 3.369
CC#CC1NC(=O)[N]C1=O: CC#CC1NC(=O)[N-]C1=O | 4.108
[CH2]C(=O)C1NC(=O)NC1=O: [CH2-]C(=O)C1NC(=O)NC1=O | 2.674
CC(=O)[C]1NC(=O)NC1=O: CC(=O)[c-]1[nH]c(=O)[nH]c1=O | 2.712
CC(=O)C1[N]C(=O)NC1=O: CC(=O)C1[N-]C(=O)NC1=O | 3.618
CC(=O)C1NC(=O)[N]C1=O: CC(=O)C1NC(=O)[N-]C1=O | 4.352